# Geometry and vibrations of C#C[C@]1(C(C)=O)CCCNCS1, C9H13NOS (calculated, isolated molecules, Å, at the energy minimum)

25
C#C[C@]1(C(C)=O)CCCNCS1 C9H13NOS
C 1.035 -1.615 2.649
C 0.617 -1.229 1.586
C 0.135 -0.746 0.297
C -0.227 -1.902 -0.660
C -0.726 -3.183 -0.051
O -0.138 -1.745 -1.856
C 1.153 0.199 -0.354
C 1.191 1.624 0.197
C 0.353 2.610 -0.627
N -1.097 2.518 -0.539
C -1.675 1.223 -0.743
S -1.502 0.033 0.645
H 1.400 -1.956 3.586
H -1.408 -2.984 0.772
H -1.212 -3.775 -0.819
H 0.125 -3.732 0.352
H 0.947 0.214 -1.423
H 2.127 -0.280 -0.236
H 2.223 1.980 0.156
H 0.892 1.645 1.247
H 0.630 2.494 -1.678
H 0.616 3.629 -0.344
H -1.420 2.899 0.340
H -1.285 0.762 -1.649
H -2.755 1.318 -0.848

Vibrational wavenumbers, cm⁻¹: 48, 73, 116, 132, 139, 167, 187, 238, 271, 283, 321, 360, 387, 436, 457, 492, 522, 562, 574, 629, 651, 657, 659, 737, 802, 828, 862, 893, 947, 994, 1004, 1040, 1054, 1062, 1126, 1147, 1190, 1223, 1231, 1268, 1291, 1308, 1352, 1367, 1389, 1396, 1401, 1466, 1467, 1482, 1484, 1493, 1510, 1521, 1764, 2166, 3026, 3035, 3052, 3054, 3065, 3083, 3090, 3107, 3126, 3130, 3169, 3458, 3541
Zero-point energy: 5.614 eV
Entropy at 298.15 K (vibrations below 60 cm^-1 counted as 60): 461.5 J/(mol K)
Rotational constants (GHz): 1.212, 0.680, 0.607